Bond dissociation enthalpy by substituent, calculated (gas phase, 298.15 K, from a machine-learned potential, ±0.02 eV)

substituent	molecule	product	bond dissociation enthalpy (eV)
methyl	CC(=O)NCC(=O)Nc1cccc(C)c1	CC(=O)NC[C]=O + Cc1cccc([NH])c1	3.787
aminomethyl	CC(=O)NCC(=O)Nc1cccc(CN)c1	CC(=O)NC[C]=O + [NH]c1cccc(CN)c1	3.791
cyclopropyl	CC(=O)NCC(=O)Nc1cccc(C2CC2)c1	CC(=O)NC[C]=O + [NH]c1cccc(C2CC2)c1	3.794
ethyl	CCc1cccc(NC(=O)CNC(C)=O)c1	CCc1cccc([NH])c1 + CC(=O)NC[C]=O	3.794
H	CC(=O)NCC(=O)Nc1ccccc1	CC(=O)NC[C]=O + [NH]c1ccccc1	3.795
methoxy	COc1cccc(NC(=O)CNC(C)=O)c1	COc1cccc([NH])c1 + CC(=O)NC[C]=O	3.796
tert-butyl	CC(=O)NCC(=O)Nc1cccc(C(C)(C)C)c1	CC(=O)NC[C]=O + CC(C)(C)c1cccc([NH])c1	3.797
vinyl	C=Cc1cccc(NC(=O)CNC(C)=O)c1	C=Cc1cccc([NH])c1 + CC(=O)NC[C]=O	3.800
hydroxymethyl	CC(=O)NCC(=O)Nc1cccc(CO)c1	CC(=O)NC[C]=O + [NH]c1cccc(CO)c1	3.800
isopropyl	CC(=O)NCC(=O)Nc1cccc(C(C)C)c1	CC(=O)NC[C]=O + CC(C)c1cccc([NH])c1	3.802
amino	CC(=O)NCC(=O)Nc1cccc(N)c1	CC(=O)NC[C]=O + [NH]c1cccc(N)c1	3.807
methylthio	CSc1cccc(NC(=O)CNC(C)=O)c1	CSc1cccc([NH])c1 + CC(=O)NC[C]=O	3.812
acetoxy	CC(=O)NCC(=O)Nc1cccc(OC(C)=O)c1	CC(=O)NC[C]=O + CC(=O)Oc1cccc([NH])c1	3.814
dimethylamino	CC(=O)NCC(=O)Nc1cccc(N(C)C)c1	CC(=O)NC[C]=O + CN(C)c1cccc([NH])c1	3.815
hydroxy	CC(=O)NCC(=O)Nc1cccc(O)c1	CC(=O)NC[C]=O + [NH]c1cccc(O)c1	3.817
ethynyl	C#Cc1cccc(NC(=O)CNC(C)=O)c1	C#Cc1cccc([NH])c1 + CC(=O)NC[C]=O	3.822
chloro	CC(=O)NCC(=O)Nc1cccc(Cl)c1	CC(=O)NC[C]=O + [NH]c1cccc(Cl)c1	3.824
bromo	CC(=O)NCC(=O)Nc1cccc(Br)c1	CC(=O)NC[C]=O + [NH]c1cccc(Br)c1	3.825
mercapto	CC(=O)NCC(=O)Nc1cccc(S)c1	CC(=O)NC[C]=O + [NH]c1cccc(S)c1	3.825
methoxycarbonyl	COC(=O)c1cccc(NC(=O)CNC(C)=O)c1	COC(=O)c1cccc([NH])c1 + CC(=O)NC[C]=O	3.827
fluoro	CC(=O)NCC(=O)Nc1cccc(F)c1	CC(=O)NC[C]=O + [NH]c1cccc(F)c1	3.830
acetamido	CC(=O)NCC(=O)Nc1cccc(NC(C)=O)c1	CC(=O)NC[C]=O + CC(=O)Nc1cccc([NH])c1	3.832
acetyl	CC(=O)NCC(=O)Nc1cccc(C(C)=O)c1	CC(=O)NC[C]=O + CC(=O)c1cccc([NH])c1	3.834
carboxy	CC(=O)NCC(=O)Nc1cccc(C(=O)O)c1	CC(=O)NC[C]=O + [NH]c1cccc(C(=O)O)c1	3.837
formyl	CC(=O)NCC(=O)Nc1cccc(C=O)c1	CC(=O)NC[C]=O + [NH]c1cccc(C=O)c1	3.842
carbamoyl	CC(=O)NCC(=O)Nc1cccc(C(N)=O)c1	CC(=O)NC[C]=O + [NH]c1cccc(C(N)=O)c1	3.844
trifluoromethyl	CC(=O)NCC(=O)Nc1cccc(C(F)(F)F)c1	CC(=O)NC[C]=O + [NH]c1cccc(C(F)(F)F)c1	3.849
methylsulfonyl	CC(=O)NCC(=O)Nc1cccc(S(C)(=O)=O)c1	CC(=O)NC[C]=O + CS(=O)(=O)c1cccc([NH])c1	3.867
cyano	CC(=O)NCC(=O)Nc1cccc(C#N)c1	CC(=O)NC[C]=O + N#Cc1cccc([NH])c1	3.871
nitro	CC(=O)NCC(=O)Nc1cccc([N+](=O)[O-])c1	CC(=O)NC[C]=O + [NH]c1cccc([N+](=O)[O-])c1	3.873

substituent	molecule	product	bond dissociation enthalpy (eV)
dimethylamino	CN(C)CNC(=O)c1cccc(N)c1	CN(C)CN[C]=O + Nc1c[c]ccc1	4.379
cyclopropyl	Nc1cccc(C(=O)NCC2CC2)c1	Nc1c[c]ccc1 + O=[C]NCC1CC1	4.390
ethyl	CCCNC(=O)c1cccc(N)c1	CCCN[C]=O + Nc1c[c]ccc1	4.392
methoxy	COCNC(=O)c1cccc(N)c1	COCN[C]=O + Nc1c[c]ccc1	4.394
vinyl	C=CCNC(=O)c1cccc(N)c1	C=CCN[C]=O + Nc1c[c]ccc1	4.394
methyl	CCNC(=O)c1cccc(N)c1	CCN[C]=O + Nc1c[c]ccc1	4.397
aminomethyl	NCCNC(=O)c1cccc(N)c1	NCCN[C]=O + Nc1c[c]ccc1	4.398
H	CNC(=O)c1cccc(N)c1	CN[C]=O + Nc1c[c]ccc1	4.398
isopropyl	CC(C)CNC(=O)c1cccc(N)c1	CC(C)CN[C]=O + Nc1c[c]ccc1	4.399
tert-butyl	CC(C)(C)CNC(=O)c1cccc(N)c1	CC(C)(C)CN[C]=O + Nc1c[c]ccc1	4.400
amino	NCNC(=O)c1cccc(N)c1	NCN[C]=O + Nc1c[c]ccc1	4.406
methylthio	CSCNC(=O)c1cccc(N)c1	CSCN[C]=O + Nc1c[c]ccc1	4.412
phenyl	Nc1cccc(C(=O)NCc2ccccc2)c1	Nc1c[c]ccc1 + O=[C]NCc1ccccc1	4.413
ethynyl	C#CCNC(=O)c1cccc(N)c1	C#CCN[C]=O + Nc1c[c]ccc1	4.423
fluoro	Nc1cccc(C(=O)NCF)c1	Nc1c[c]ccc1 + O=[C]NCF	4.426
benzyl	Nc1cccc(C(=O)NCCc2ccccc2)c1	Nc1c[c]ccc1 + O=[C]NCCc1ccccc1	4.431
acetoxy	CC(=O)OCNC(=O)c1cccc(N)c1	CC(=O)OCN[C]=O + Nc1c[c]ccc1	4.438
acetyl	CC(=O)CNC(=O)c1cccc(N)c1	CC(=O)CN[C]=O + Nc1c[c]ccc1	4.439
methoxycarbonyl	COC(=O)CNC(=O)c1cccc(N)c1	COC(=O)CN[C]=O + Nc1c[c]ccc1	4.440
carboxy	Nc1cccc(C(=O)NCC(=O)O)c1	Nc1c[c]ccc1 + O=[C]NCC(=O)O	4.442
acetamido	CC(=O)NCNC(=O)c1cccc(N)c1	CC(=O)NCN[C]=O + Nc1c[c]ccc1	4.443
hydroxymethyl	Nc1cccc(C(=O)NCCO)c1	Nc1c[c]ccc1 + O=[C]NCCO	4.443
formyl	Nc1cccc(C(=O)NCC=O)c1	Nc1c[c]ccc1 + O=[C]NCC=O	4.448
chloro	Nc1cccc(C(=O)NCCl)c1	Nc1c[c]ccc1 + O=[C]NCCl	4.456
trifluoromethyl	Nc1cccc(C(=O)NCC(F)(F)F)c1	Nc1c[c]ccc1 + O=[C]NCC(F)(F)F	4.462
mercapto	Nc1cccc(C(=O)NCS)c1	Nc1c[c]ccc1 + O=[C]NCS	4.465
carbamoyl	NC(=O)CNC(=O)c1cccc(N)c1	NC(=O)CN[C]=O + Nc1c[c]ccc1	4.467
cyano	N#CCNC(=O)c1cccc(N)c1	N#CCN[C]=O + Nc1c[c]ccc1	4.470
bromo	Nc1cccc(C(=O)NCBr)c1	Nc1c[c]ccc1 + O=[C]NCBr	4.470
hydroxy	Nc1cccc(C(=O)NCO)c1	Nc1c[c]ccc1 + O=[C]NCO	4.475
methylsulfonyl	CS(=O)(=O)CNC(=O)c1cccc(N)c1	CS(=O)(=O)CN[C]=O + Nc1c[c]ccc1	4.507
nitro	Nc1cccc(C(=O)NC[N+](=O)[O-])c1	Nc1c[c]ccc1 + O=[C]NC[N+](=O)[O-]	4.532